Calculated tautomeric equilibria (isolated molecules, 298.15 K, from a machine-learned potential, ±0.018 eV)

| tautomer A | tautomer B | ΔH (A to B) (eV) | ΔG (A to B) (eV) | B at equilibrium (%) |
| --- | --- | --- | --- | --- |
| NC(O)=C1CCC(=O)O1 | NC(=O)C1CCC(=O)O1 | -1.110 | -1.097 | >99 |
| N=C(O)C1CC=C(O)O1 | NC(=O)C1CCC(=O)O1 | -1.621 | -1.607 | >99 |
| NC(=O)C1CC=C(O)O1 | NC(=O)C1CCC(=O)O1 | -1.097 | -1.067 | >99 |
| N=C(O)C1CCC(=O)O1 | NC(=O)C1CCC(=O)O1 | -0.560 | -0.575 | >99 |